Isomers of C11H16O2, computed (gas phase, 298.15 K, ±0.2 kcal/mol)

isomer: relative enthalpy (kcal/mol)
C=CCC(=O)/C=C\[C@@H](O)C1CCC1: 0.0
C=CCC(=O)/C=C/[C@@H](O)C1CCC1: 0.2